Calculated enthalpies of homolysis (isolated molecules, 298.15 K, ±0.019 eV)

**COc1c[nH]c(O)n1**

bond: radicals formed | enthalpy of homolysis (eV)
- C-O: [CH3] + [O]c1c[nH]c(O)n1 | 2.345
- O-H: COc1c[nH]c([O])n1 + [H] | 2.997
- N-H: COC1=C[N]C(O)=N1 + [H] | 3.327
- C-H: [CH2]Oc1c[nH]c(O)n1 + [H] | 4.223
- C-O: C[O] + Oc1n[c]c[nH]1 | 4.613
- C-H: COc1[c][nH]c(O)n1 + [H] | 4.905
- C-O: COc1c[nH][c]n1 + [OH] | 5.157

**FCCC(F)(F)F**

- C-C: [CH2]F + [CH2]C(F)(F)F | 4.051
- C-H: F[CH]CC(F)(F)F + [H] | 4.330
- C-C: [CH2]CF + F[C](F)F | 4.350
- C-H: FC[CH]C(F)(F)F + [H] | 4.492
- C-F: [F] + [CH2]CC(F)(F)F | 4.843
- C-F: FCC[C](F)F + [F] | 5.512

**SC1CC(Br)CO1**

- C-Br: SC1C[CH]CO1 + [Br] | 2.953
- C-S: [SH] + BrC1C[CH]OC1 | 3.098
- S-H: [S]C1CC(Br)CO1 + [H] | 3.819
- C-H: SC1CC(Br)[CH]O1 + [H] | 3.879
- C-H: S[C]1CC(Br)CO1 + [H] | 4.013
- C-H: SC1[CH]C(Br)CO1 + [H] | 4.132
- C-H: SC1C[C](Br)CO1 + [H] | 4.218

**C=CCN1CC1N**

- C-N: [CH2]C=C + NC1C[N]1 | 2.868
- C-H: C=C[CH]N1CC1N + [H] | 3.508
- C-N: C=CCN1[CH]C1 + [NH2] | 4.122
- C-C: [CH]=C + [CH2]N1CC1N | 4.171
- N-H: C=CCN1CC1[NH] + [H] | 4.252
- C-H: C=CCN1C[C]1N + [H] | 4.331
- C-H: C=CCN1[CH]C1N + [H] | 4.484
- C-H: C=[C]CN1CC1N + [H] | 4.719
- C-H: [CH]=CCN1CC1N + [H] | 4.822

**O=C(O)C1COCO1**

- C-H: O=C(O)[C]1COCO1 + [H] | 3.752
- C-C: O=[C]O + [CH]1COCO1 | 3.779
- C-H: O=C(O)C1CO[CH]O1 + [H] | 4.131
- C-H: O=C(O)C1[CH]OCO1 + [H] | 4.185
- C-O: O=[C]C1COCO1 + [OH] | 4.756
- O-H: [O]C(=O)C1COCO1 + [H] | 4.821